Reaction enthalpies from bond strengths, calculated (gas phase, 298.15 K, bond dissociation enthalpies in kJ/mol, machine-learned potential, ±2 kJ/mol):

N#CCOC(=O)CCl + hydrogen chloride (Cl) → O=C(Cl)CCl + N#CCO
Broken: C-O in N#CCOC(=O)CCl 408.8, Cl-H in hydrogen chloride (Cl) 431.1
Formed: C-Cl in O=C(Cl)CCl 344.6, O-H in N#CCO 449.0
ΔH = 839.9 - 793.6 = 46.3 kJ/mol